**Isomers, calculated (gas phase, 298.15 K)**

C11H15NO2 (±0.2 kcal/mol):

isomer: relative enthalpy (kcal/mol)
- O[C@H](c1cccnc1)[C@H]1CCCOC1: 0.0
- O[C@H](c1cccnc1)[C@@H]1CCCOC1: 0.5

C8H11F3N2O2S (±0.7 kcal/mol):

- COc1nsnc1[C@H](OC(F)(F)F)C(C)C: 0.0
- CS(=O)(=O)[C@]1(C(F)(F)F)CC[C@@H](N)[C@@H]1C#N: 6.0

C7H8FNO2 (±0.2 kcal/mol):

- C=C/C=C(\C(N)=O)C(=O)CF: 0.0
- C=C/C=C(/C(N)=O)C(=O)CF: 1.4

C16H30N2O2S2 (±0.3 kcal/mol):

- C[C@H](C1CC1)[C@H]1CCC[C@@H](CN[C@@H]2CC[C@H]2S)[C@@H]1S(N)(=O)=O: 0.0
- C[C@H](C1CC1)[C@@H]1CCC[C@H](CN[C@H]2CC[C@@H]2S)[C@@H]1S(N)(=O)=O: 2.2
- C[C@H](C1CC1)[C@@H]1CCC[C@H](CN[C@H]2CC[C@H]2S)[C@@H]1S(N)(=O)=O: 4.3
- C[C@H](C1CC1)[C@H]1CCC[C@@H](CN[C@@H]2CC[C@H]2S)[C@H]1S(N)(=O)=O: 4.9

C6H6FNO4 (±0.2 kcal/mol):

- O=C(O)C[C@H]1C(=O)NC(=O)[C@@H]1F: 0.0
- O=C(O)C[C@H]1C(=O)NC(=O)[C@H]1F: 1.3

C6H7NO2S (±0.2 kcal/mol):

- C#C/N=C/C=C/S(C)(=O)=O: 0.0
- C#C/N=C\C=C\S(C)(=O)=O: 1.0
- C#C/N=C/C=C\S(C)(=O)=O: 1.9
- C#C/N=C\C=C/S(C)(=O)=O: 3.4

C11H12O2 (±0.2 kcal/mol):

- COc1ccc(/C=C/C=C/O)cc1: 0.0
- COc1ccc(/C=C/C=C\O)cc1: 0.2
- COc1ccc(/C=C\C=C\O)cc1: 2.0
- COc1ccc(/C=C\C=C/O)cc1: 2.1

C5H5ClN2O2 (±0.5 kcal/mol):

- CC(=O)Oc1nc(Cl)c[nH]1: 0.0
- COC(=O)c1nc(Cl)c[nH]1: 1.3
- CC(=O)Oc1c[nH]c(Cl)n1: 1.7
- COC(=O)c1c[nH]c(Cl)n1: 2.4
- CC(=O)Nc1nc(Cl)co1: 5.3